Calculated conformers of CSc1cccc(-c2ccc(N)cc2)c1 (gas phase, atoms numbered as in the SMILES, hydrogens last, from a machine-learned potential, ±0.1 kcal/mol)

conformer	shape	energy above the lowest (kcal/mol)
1	C1-S2-C3-C4 -177°; C6-C7-C8-C9 -142°; C10-C11-N12-H24 26°	0.00
2	C1-S2-C3-C4 -180°; C6-C7-C8-C9 -38°; C10-C11-N12-H24 -156°	0.01
3	C1-S2-C3-C4 1°; C6-C7-C8-C9 -140°; C10-C11-N12-H24 -157°	0.09
4	C1-S2-C3-C4 -55°; C6-C7-C8-C9 -144°; C10-C11-N12-H24 -157°	0.95